Conformers (computed, gas phase, atoms numbered as in the SMILES, hydrogens last, from a machine-learned potential, ±0.1 kcal/mol)

OCC[N@]1C[C@@H]1F

conformer: shape | relative energy (kcal/mol)
1: H8-O1-C2-C3 -44°; O1-C2-C3-N4 59°; C2-C3-N4-C5 163° | 0.00
2: H8-O1-C2-C3 -66°; O1-C2-C3-N4 59°; C2-C3-N4-C5 -104° | 1.11
3: H8-O1-C2-C3 -174°; O1-C2-C3-N4 70°; C2-C3-N4-C5 -90° | 1.81
4: H8-O1-C2-C3 67°; O1-C2-C3-N4 -60°; C2-C3-N4-C5 178° | 1.98
5: H8-O1-C2-C3 180°; O1-C2-C3-N4 178°; C2-C3-N4-C5 158° | 2.35

OCC[N@]1C[C@H]1S

1: H8-O1-C2-C3 70°; O1-C2-C3-N4 -60°; C2-C3-N4-C5 160°; C5-C6-S7-H16 38° | 0.00
2: H8-O1-C2-C3 -46°; O1-C2-C3-N4 60°; C2-C3-N4-C5 162°; C5-C6-S7-H16 -87° | 0.24
3: H8-O1-C2-C3 45°; O1-C2-C3-N4 -59°; C2-C3-N4-C5 -94°; C5-C6-S7-H16 -91° | 0.25
4: H8-O1-C2-C3 -68°; O1-C2-C3-N4 61°; C2-C3-N4-C5 -97°; C5-C6-S7-H16 39° | 1.54
5: H8-O1-C2-C3 162°; O1-C2-C3-N4 -71°; C2-C3-N4-C5 155°; C5-C6-S7-H16 -92° | 1.93

OCC[N@]1C[C@@H]1S

1: H8-O1-C2-C3 -42°; O1-C2-C3-N4 57°; C2-C3-N4-C5 164°; C5-C6-S7-H16 -157°; hydrogen bond O1-H···N4 2.27 Å | 0.00
2: H8-O1-C2-C3 43°; O1-C2-C3-N4 -58°; C2-C3-N4-C5 -96°; C5-C6-S7-H16 -155°; hydrogen bond O1-H···N4 2.26 Å | 0.04
3: H8-O1-C2-C3 70°; O1-C2-C3-N4 -56°; C2-C3-N4-C5 170°; C5-C6-S7-H16 -142° | 0.91
4: H8-O1-C2-C3 42°; O1-C2-C3-N4 -57°; C2-C3-N4-C5 -95°; C5-C6-S7-H16 4°; hydrogen bond O1-H···N4 2.25 Å | 1.94

OC[N@]1C[C@H]1C(F)(F)F

1: H10-O1-C2-N3 54°; O1-C2-N3-C4 150°; C4-C5-C6-F7 24° | 0.00
2: H10-O1-C2-N3 179°; O1-C2-N3-C4 34°; C4-C5-C6-F7 146° | 0.57
3: H10-O1-C2-N3 -159°; O1-C2-N3-C4 -83°; C4-C5-C6-F7 146° | 3.37